**Bonds broken and formed (computed, gas phase, 298.15 K, bond dissociation enthalpies in kcal/mol, machine-learned potential, ±0.6 kcal/mol)**

NC(C(=O)OCC=O)C(F)(F)F + water (O) -> OC(F)(F)F + NCC(=O)OCC=O
Broken: C-C in NC(C(=O)OCC=O)C(F)(F)F 76.1, O-H in water (O) 118.6
Formed: C-O in OC(F)(F)F 114.6, C-H in NCC(=O)OCC=O 80.4
ΔH = 194.7 - 195.0 = -0.3 kcal/mol